Geometry and vibrations of Cc1ccc(/C=C\[S@](C)=O)cc1, C10H12OS (computed, gas phase, Å, at the energy minimum):

24
C10H12OS
C 3.6349 -1.2032 0.9014
C 2.2708 -0.9618 0.3221
C 1.4738 -2.0129 -0.1225
C 0.2120 -1.7764 -0.6539
C -0.3041 -0.4810 -0.7460
C -1.6459 -0.3150 -1.3100
C -2.4861 0.7284 -1.2636
S -2.2750 2.3345 -0.5155
C -2.4997 1.7793 1.1847
O -3.4896 3.0959 -0.8841
C 0.5031 0.5773 -0.3079
C 1.7650 0.3360 0.2120
H 4.3864 -0.6022 0.3903
H 3.6620 -0.9325 1.9570
H 3.9188 -2.2496 0.8141
H 1.8450 -3.0273 -0.0589
H -0.3862 -2.6080 -1.0035
H -2.0250 -1.1927 -1.8231
H -3.4574 0.6846 -1.7432
H -3.4778 1.3098 1.2583
H -1.7055 1.0811 1.4433
H -2.4517 2.6655 1.8130
H 0.1591 1.5983 -0.3974
H 2.3731 1.1718 0.5336

Frequencies (harmonic, cm-1): 10, 20, 67, 100, 112, 197, 216, 230, 285, 301, 337, 357, 412, 447, 456, 537, 603, 659, 674, 692, 702, 747, 807, 841, 854, 863, 953, 966, 973, 983, 992, 1010, 1039, 1065, 1110, 1139, 1171, 1210, 1240, 1247, 1322, 1327, 1349, 1384, 1419, 1442, 1454, 1470, 1494, 1502, 1553, 1610, 1654, 1662, 3041, 3044, 3107, 3130, 3141, 3152, 3159, 3170, 3171, 3173, 3188, 3195
Zero-point energy: 508.0 kJ/mol
Entropy at 298.15 K (vibrations below 60 cm^-1 counted as 60): 464.7 J/(mol K)
Rotational constants (GHz): 2.121, 0.389, 0.352